**Calculated geometry and vibrations (gas phase, Å, at the energy minimum)**

**Fc1ccc(C/C=C\c2cccs2)cc1, C13H11FS**

Frequencies (harmonic, cm-1): 21, 27, 56, 102, 134, 176, 210, 251, 349, 359, 405, 424, 428, 474, 482, 514, 558, 593, 616, 644, 709, 709, 726, 759, 789, 800, 833, 841, 856, 859, 872, 921, 945, 964, 982, 991, 1035, 1052, 1068, 1094, 1114, 1143, 1179, 1212, 1214, 1264, 1268, 1293, 1296, 1322, 1354, 1394, 1433, 1450, 1476, 1493, 1551, 1565, 1642, 1658, 1681, 3035, 3076, 3150, 3170, 3177, 3186, 3213, 3214, 3214, 3227, 3256
Zero-point energy: 126.6 kcal/mol
Entropy at 298.15 K (vibrations below 60 cm^-1 counted as 60): 474.0 J/(mol K)
Rotational constants (GHz): 1.267, 0.238, 0.220

26
Fc1ccc(C/C=C\c2cccs2)cc1
F 4.035 2.878 -0.002
C 2.765 2.438 -0.001
C 2.426 1.368 -0.805
C 1.108 0.921 -0.798
C 0.144 1.532 0.003
C -1.285 1.028 0.060
C -1.744 0.322 -1.177
C -1.805 -1.005 -1.361
C -1.395 -2.041 -0.418
C -0.444 -2.032 0.577
C -0.343 -3.271 1.261
C -1.210 -4.210 0.777
S -2.147 -3.592 -0.510
C 0.528 2.614 0.796
C 1.838 3.075 0.804
H 3.178 0.901 -1.425
H 0.828 0.087 -1.428
H -1.395 0.363 0.919
H -1.939 1.883 0.239
H -2.062 0.951 -2.000
H -2.208 -1.365 -2.301
H 0.190 -1.183 0.784
H 0.348 -3.459 2.067
H -1.343 -5.226 1.108
H -0.210 3.107 1.416
H 2.142 3.914 1.412

**N#C/C=C\CC#N, C5H4N2**

Frequencies (harmonic, cm-1): 43, 129, 165, 286, 353, 374, 474, 568, 663, 749, 908, 934, 969, 995, 1075, 1224, 1268, 1330, 1423, 1470, 1683, 2278, 2303, 3055, 3111, 3193, 3217
Zero-point energy: 48.9 kcal/mol
Entropy at 298.15 K (vibrations below 60 cm^-1 counted as 60): 348.8 J/(mol K)
Rotational constants (GHz): 6.988, 1.340, 1.205

11
N#C/C=C\CC#N
N 0.121 3.011 0.171
C -0.145 1.992 0.653
C -0.465 0.729 1.244
C -0.151 -0.431 0.660
C 0.576 -0.547 -0.648
C -0.120 -1.454 -1.563
N -0.678 -2.181 -2.266
H -0.976 0.753 2.194
H -0.425 -1.353 1.154
H 0.686 0.427 -1.122
H 1.578 -0.947 -0.479